Conformers (computed, isolated molecules, atoms numbered as in the SMILES, hydrogens last, from a machine-learned potential, ±0.1 kcal/mol):

C=CCC(CS(C)(=O)=O)(OC)OC:

| conformer | shape | relative energy (kcal/mol) |
| --- | --- | --- |
| 1 | C1-C2-C3-C4 113°; C2-C3-C4-C5 -56°; C3-C4-C5-S6 -66°; C4-C5-S6-C7 -76°; C3-C4-O10-C11 -55° | 0.00 |
| 2 | C1-C2-C3-C4 -116°; C2-C3-C4-C5 61°; C3-C4-C5-S6 62°; C4-C5-S6-C7 66°; C3-C4-O10-C11 169° | 0.73 |
| 3 | C1-C2-C3-C4 -115°; C2-C3-C4-C5 60°; C3-C4-C5-S6 68°; C4-C5-S6-C7 -170°; C3-C4-O10-C11 -58° | 0.81 |
| 4 | C1-C2-C3-C4 -100°; C2-C3-C4-C5 -46°; C3-C4-C5-S6 -61°; C4-C5-S6-C7 -73°; C3-C4-O10-C11 -55° | 1.07 |
| 5 | C1-C2-C3-C4 120°; C2-C3-C4-C5 -63°; C3-C4-C5-S6 -162°; C4-C5-S6-C7 -43°; C3-C4-O10-C11 61° | 3.08 |

C=CC[C@@H]1C=CCC[C@@H]1CC(C)=O:

| conformer | shape | relative energy (kcal/mol) |
| --- | --- | --- |
| 1 | C1-C2-C3-C4 -126°; C2-C3-C4-C5 -177°; C8-C9-C10-C11 53°; C9-C10-C11-C12 68° | 0.00 |
| 2 | C1-C2-C3-C4 -133°; C2-C3-C4-C5 -152°; C8-C9-C10-C11 173°; C9-C10-C11-C12 173° | 0.56 |
| 3 | C1-C2-C3-C4 119°; C2-C3-C4-C5 -66°; C8-C9-C10-C11 152°; C9-C10-C11-C12 161° | 0.62 |
| 4 | C1-C2-C3-C4 129°; C2-C3-C4-C5 65°; C8-C9-C10-C11 174°; C9-C10-C11-C12 165° | 0.77 |
| 5 | C1-C2-C3-C4 120°; C2-C3-C4-C5 -58°; C8-C9-C10-C11 177°; C9-C10-C11-C12 165° | 0.85 |